Acidities, calculated (isolated molecules, 298.15 K, ±2 kJ/mol)

**CSCC(F)CC(C)=O**

ion formed	atom	deprotonation enthalpy (kJ/mol)
CSCC(F)[CH-]C(C)=O	C	1483.7
[CH2-]C(=O)CC(F)CSC	C	1493.7

**CN(C)C1CCC(S)C1**

ion formed	atom	deprotonation enthalpy (kJ/mol)
CN(C)C1CCC([S-])C1	S	1470.1